**Bonds broken and formed (calculated, gas phase, 298.15 K, bond dissociation enthalpies in kJ/mol, ±2 kJ/mol)**

N#CCC(Cl)CCS + CCl → CCC(Cl)CC#N + SCCl; broken C-C in N#CCC(Cl)CCS 353, C-Cl in CCl 350; formed C-C in CCC(Cl)CC#N 379, C-Cl in SCCl 318; ΔH 703 - 697 = 6 kJ/mol

CC#CC(=O)C(=O)CC + ClCl → Cl + CC#CC(=O)C(=O)CCCl; broken H-C in CC#CC(=O)C(=O)CC 426, Cl-Cl in ClCl 242; formed H-Cl in Cl 431, C-Cl in CC#CC(=O)C(=O)CCCl 350; ΔH 668 - 781 = -113 kJ/mol